# Conformers, computed (gas phase, atoms numbered as in the SMILES, hydrogens last, machine-learned potential, ±0.4 kJ/mol)

## C=C[C@H](CF)S/C=C\c1ccccc1

conformer	shape	ΔE (kJ/mol)
1	C1-C2-C3-C4 -121°; C2-C3-C4-F5 66°; C2-C3-S6-C7 -167°; C3-S6-C7-C8 -162°; C7-C8-C9-C10 -22°	0.0
2	C1-C2-C3-C4 -124°; C2-C3-C4-F5 66°; C2-C3-S6-C7 -169°; C3-S6-C7-C8 -157°; C7-C8-C9-C10 -26°	0.0
3	C1-C2-C3-C4 4°; C2-C3-C4-F5 66°; C2-C3-S6-C7 -159°; C3-S6-C7-C8 -156°; C7-C8-C9-C10 -27°	0.1
4	C1-C2-C3-C4 8°; C2-C3-C4-F5 -66°; C2-C3-S6-C7 53°; C3-S6-C7-C8 -168°; C7-C8-C9-C10 158°	2.7
5	C1-C2-C3-C4 11°; C2-C3-C4-F5 170°; C2-C3-S6-C7 58°; C3-S6-C7-C8 176°; C7-C8-C9-C10 -11°	3.5

## C=C[C@H](CF)S/C=C/c1ccncc1

conformer	shape	ΔE (kJ/mol)
1	C1-C2-C3-C4 -127°; C2-C3-C4-F5 63°; C2-C3-S6-C7 -64°; C3-S6-C7-C8 -153°; C7-C8-C9-C10 -169°	0.0
2	C1-C2-C3-C4 -126°; C2-C3-C4-F5 -59°; C2-C3-S6-C7 -67°; C3-S6-C7-C8 -154°; C7-C8-C9-C10 -171°	0.6
3	C1-C2-C3-C4 8°; C2-C3-C4-F5 -66°; C2-C3-S6-C7 52°; C3-S6-C7-C8 -155°; C7-C8-C9-C10 12°	1.6
4	C1-C2-C3-C4 -123°; C2-C3-C4-F5 66°; C2-C3-S6-C7 -169°; C3-S6-C7-C8 -150°; C7-C8-C9-C10 13°	1.8
5	C1-C2-C3-C4 12°; C2-C3-C4-F5 171°; C2-C3-S6-C7 61°; C3-S6-C7-C8 148°; C7-C8-C9-C10 -13°	2.0

## C=C[C@H](CF)S/C=C\c1ccncc1

conformer	shape	ΔE (kJ/mol)
1	C1-C2-C3-C4 5°; C2-C3-C4-F5 63°; C2-C3-S6-C7 58°; C3-S6-C7-C8 161°; C7-C8-C9-C10 23°	0.0
2	C1-C2-C3-C4 -126°; C2-C3-C4-F5 63°; C2-C3-S6-C7 -64°; C3-S6-C7-C8 -164°; C7-C8-C9-C10 -22°	1.5
3	C1-C2-C3-C4 -120°; C2-C3-C4-F5 177°; C2-C3-S6-C7 -62°; C3-S6-C7-C8 171°; C7-C8-C9-C10 16°	2.6
4	C1-C2-C3-C4 -121°; C2-C3-C4-F5 67°; C2-C3-S6-C7 -167°; C3-S6-C7-C8 -162°; C7-C8-C9-C10 -22°	2.9
5	C1-C2-C3-C4 4°; C2-C3-C4-F5 66°; C2-C3-S6-C7 -158°; C3-S6-C7-C8 -164°; C7-C8-C9-C10 -19°	2.9

## C=C[C@H](CN)S/C=C/C(F)(F)F

conformer	shape	ΔE (kJ/mol)
1	C1-C2-C3-C4 -122°; C2-C3-C4-N5 65°; C3-C4-N5-H19 -55°; C2-C3-S6-C7 -60°; C3-S6-C7-C8 -166°	0.0
2	C1-C2-C3-C4 -119°; C2-C3-C4-N5 66°; C3-C4-N5-H19 -64°; C2-C3-S6-C7 -61°; C3-S6-C7-C8 -176°	0.8
3	C1-C2-C3-C4 -124°; C2-C3-C4-N5 175°; C3-C4-N5-H19 -59°; C2-C3-S6-C7 -64°; C3-S6-C7-C8 -167°	1.2
4	C1-C2-C3-C4 10°; C2-C3-C4-N5 173°; C3-C4-N5-H19 -62°; C2-C3-S6-C7 60°; C3-S6-C7-C8 170°	1.7
5	C1-C2-C3-C4 6°; C2-C3-C4-N5 177°; C3-C4-N5-H19 76°; C2-C3-S6-C7 -147°; C3-S6-C7-C8 -179°	5.0

## C=C[C@H](CN)S/C=C/COC

conformer	shape	ΔE (kJ/mol)
1	C1-C2-C3-C4 8°; C2-C3-C4-N5 172°; C3-C4-N5-H18 -180°; C2-C3-S6-C7 64°; C3-S6-C7-C8 144°	0.0
2	C1-C2-C3-C4 -123°; C2-C3-C4-N5 63°; C3-C4-N5-H18 -54°; C2-C3-S6-C7 -64°; C3-S6-C7-C8 -150°	2.6
3	C1-C2-C3-C4 -126°; C2-C3-C4-N5 170°; C3-C4-N5-H18 -179°; C2-C3-S6-C7 -68°; C3-S6-C7-C8 -150°	2.8
4	C1-C2-C3-C4 -121°; C2-C3-C4-N5 64°; C3-C4-N5-H18 63°; C2-C3-S6-C7 -61°; C3-S6-C7-C8 148°	4.0
5	C1-C2-C3-C4 -117°; C2-C3-C4-N5 180°; C3-C4-N5-H18 -64°; C2-C3-S6-C7 72°; C3-S6-C7-C8 137°	5.5

## C=C[C@H](CN)S/C=C\COC

conformer	shape	ΔE (kJ/mol)
1	C1-C2-C3-C4 -125°; C2-C3-C4-N5 175°; C3-C4-N5-H18 -61°; C2-C3-S6-C7 -67°; C3-S6-C7-C8 -151°	0.0
2	C1-C2-C3-C4 -123°; C2-C3-C4-N5 174°; C3-C4-N5-H18 -60°; C2-C3-S6-C7 -68°; C3-S6-C7-C8 -170°	0.9
3	C1-C2-C3-C4 -125°; C2-C3-C4-N5 170°; C3-C4-N5-H18 62°; C2-C3-S6-C7 -72°; C3-S6-C7-C8 156°	2.5
4	C1-C2-C3-C4 -115°; C2-C3-C4-N5 68°; C3-C4-N5-H18 177°; C2-C3-S6-C7 -171°; C3-S6-C7-C8 -168°	4.1
5	C1-C2-C3-C4 -118°; C2-C3-C4-N5 177°; C3-C4-N5-H18 -64°; C2-C3-S6-C7 59°; C3-S6-C7-C8 -143°	4.3